Relaxed molecules, calculated positions (Å). Atoms in the order of the SMILES, hydrogens last

atom,x (Å),y (Å),z (Å)
C1,-1.417,-0.596,1.508
C2,-0.210,-0.186,0.666
C3,0.994,-1.034,1.076
C4,0.089,1.291,0.923
C5,-0.592,-0.462,-0.799
C6,0.473,-0.203,-1.840
Cl7,0.006,-0.863,-3.413
N8,0.704,1.277,-2.054
O9,1.866,1.652,-2.025
O10,-0.271,1.981,-2.233
H11,-1.209,-0.438,2.567
H12,-1.658,-1.650,1.364
H13,-2.294,-0.005,1.243
H14,1.173,-0.932,2.146
H15,0.821,-2.090,0.863
H16,1.906,-0.724,0.564
H17,0.234,1.451,1.992
H18,-0.736,1.922,0.594
H19,0.998,1.624,0.423
H20,-0.848,-1.519,-0.894
H21,-1.477,0.112,-1.079
H22,1.449,-0.602,-1.594

Bonds of each atom but hydrogen, with their lengths:
C1: C2 1.528, H11 1.091, H12 1.091, H13 1.090
C2: C1 1.528, C3 1.529, C4 1.529, C5 1.539
C3: C2 1.529, H14 1.090, H15 1.091, H16 1.091
C4: C2 1.529, H17 1.091, H18 1.090, H19 1.090
C5: C2 1.539, C6 1.512, H20 1.092, H21 1.091
C6: C5 1.512, Cl7 1.769, N8 1.513, H22 1.083
Cl7: C6 1.769
N8: C6 1.513, O9 1.221, O10 1.216
O9: N8 1.221
O10: N8 1.216

Double bond: N8=O9

SMILES: CC(C)(C)C[C@@H](Cl)[N+](=O)[O-]

atom,x (Å),y (Å),z (Å)
C1,1.958,0.451,-2.408
C2,1.085,0.052,-1.477
C3,0.176,0.952,-0.772
O4,0.039,2.216,-1.232
C5,-0.544,0.623,0.324
C6,-0.534,-0.665,1.007
O7,0.149,-1.637,0.717
C8,-1.475,-0.777,2.191
O9,-1.402,-2.043,2.775
H10,2.094,1.487,-2.696
H11,2.599,-0.264,-2.901
H12,1.027,-0.984,-1.182
H13,0.467,2.290,-2.089
H14,-1.194,1.385,0.733
H15,-1.209,0.003,2.913
H16,-2.492,-0.565,1.845
H17,-0.742,-2.521,2.254

Bonds of each atom but hydrogen, with their lengths:
C1: C2 1.337, H10 1.084, H11 1.079
C2: C1 1.337, C3 1.461, H12 1.079
C3: C2 1.461, O4 1.352, C5 1.352
O4: C3 1.352, H13 0.961
C5: C3 1.352, C6 1.458, H14 1.082
C6: C5 1.458, O7 1.223, C8 1.517
O7: C6 1.223
C8: C6 1.517, O9 1.396, H15 1.096, H16 1.095
O9: C8 1.396, H17 0.967

Double bonds: C1=C2, C3=C5, C6=O7

SMILES: C=C/C(O)=C\C(=O)CO